**Computed electron affinities of radicals (gas phase, 298.15 K, ±2 kJ/mol)**

radical	anion	electron affinity (kJ/mol)
C=Cc1nccc(C([O])=O)n1	C=Cc1nccc(C(=O)[O-])n1	376
C=Cc1nccc([O])n1	C=Cc1nccc([O-])n1	333